## Computed enthalpies of isomers (isolated molecules, 298.15 K, from a machine-learned potential, ±0.01 eV)

### C7H14FN3O2S

isomer	ΔH relative to the lowest isomer listed (eV)
CC[C@@]1(F)[C@H](CNN)CS[C@H]1[N+](=O)[O-]	0.000
CC[C@@]1(F)[C@@H](CNN)CS[C@@H]1[N+](=O)[O-]	0.054
CC[C@@]1(F)[C@@H](CNN)CS[C@H]1[N+](=O)[O-]	0.055
CC[C@@]1(F)[C@H](CNN)CS[C@@H]1[N+](=O)[O-]	0.066

### C10H12O3

isomer	ΔH relative to the lowest isomer listed (eV)
C=C/C=C(\CC(C)=O)C(=O)C(C)=O	0.000
C=C/C=C(/CC(C)=O)C(=O)C(C)=O	0.043

### C6H11O3P

isomer	ΔH relative to the lowest isomer listed (eV)
COC(=O)[C@@H]1O[C@H]1P(C)C	0.000
COC(=O)[C@@H]1O[C@@H]1P(C)C	0.085